**Calculated conformers (isolated molecules, atoms numbered as in the SMILES, hydrogens last, ±0.004 eV)**

CC(C)C[C@@H](C)[C@@H]1CCCC[C@@H](F)C1

{"conformer": "1", "shape": "C1-C2-C4-C5 -55°; C2-C4-C5-C6 179°; C4-C5-C7-C8 -70°", "relative_energy_ev": 0.000}
{"conformer": "2", "shape": "C1-C2-C4-C5 58°; C2-C4-C5-C6 58°; C4-C5-C7-C8 -75°", "relative_energy_ev": 0.058}
{"conformer": "3", "shape": "C1-C2-C4-C5 58°; C2-C4-C5-C6 57°; C4-C5-C7-C8 63°", "relative_energy_ev": 0.063}
{"conformer": "4", "shape": "C1-C2-C4-C5 -61°; C2-C4-C5-C6 103°; C4-C5-C7-C8 -170°", "relative_energy_ev": 0.066}
{"conformer": "5", "shape": "C1-C2-C4-C5 84°; C2-C4-C5-C6 175°; C4-C5-C7-C8 -63°", "relative_energy_ev": 0.085}

CC(C)C[C@@H](C)[C@@H]1CNCC[C@@H]1C(=O)Nc1ccc2[nH]ccc2n1

{"conformer": "1", "shape": "C1-C2-C4-C5 -57°; C2-C4-C5-C6 179°; C4-C5-C7-C8 -57°; C11-C12-C13-O14 -19°; C12-C13-N15-C16 171°; C5 on C7 axial; C13 on C12 equatorial", "relative_energy_ev": 0.000}
{"conformer": "2", "shape": "C1-C2-C4-C5 58°; C2-C4-C5-C6 55°; C4-C5-C7-C8 -76°; C11-C12-C13-O14 127°; C12-C13-N15-C16 -176°; hydrogen bond N15-H···N9 1.94 Å", "relative_energy_ev": 0.084}
{"conformer": "3", "shape": "C1-C2-C4-C5 -180°; C2-C4-C5-C6 60°; C4-C5-C7-C8 76°; C11-C12-C13-O14 162°; C12-C13-N15-C16 -174°; C5 on C7 axial; C13 on C12 equatorial", "relative_energy_ev": 0.098}
{"conformer": "4", "shape": "C1-C2-C4-C5 -59°; C2-C4-C5-C6 97°; C4-C5-C7-C8 154°; C11-C12-C13-O14 -174°; C12-C13-N15-C16 -176°; C5 on C7 axial; C13 on C12 equatorial", "relative_energy_ev": 0.140}
{"conformer": "5", "shape": "C1-C2-C4-C5 100°; C2-C4-C5-C6 170°; C4-C5-C7-C8 -69°; C11-C12-C13-O14 123°; C12-C13-N15-C16 -178°; hydrogen bond N15-H···N9 1.92 Å", "relative_energy_ev": 0.175}

CC(C)C[C@@H](C)[C@H]1CNCC[C@@H]1C(=O)Nc1ccc2[nH]ccc2n1

{"conformer": "1", "shape": "C1-C2-C4-C5 -179°; C2-C4-C5-C6 62°; C4-C5-C7-C8 -61°; C11-C12-C13-O14 -56°; C12-C13-N15-C16 172°; C5 on C7 equatorial; C13 on C12 equatorial", "relative_energy_ev": 0.000}
{"conformer": "2", "shape": "C1-C2-C4-C5 -59°; C2-C4-C5-C6 95°; C4-C5-C7-C8 158°; C11-C12-C13-O14 121°; C12-C13-N15-C16 -164°; C5 on C7 equatorial; C13 on C12 equatorial", "relative_energy_ev": 0.161}
{"conformer": "3", "shape": "C1-C2-C4-C5 177°; C2-C4-C5-C6 150°; C4-C5-C7-C8 -63°; C11-C12-C13-O14 94°; C12-C13-N15-C16 -176°; C5 on C7 equatorial; C13 on C12 equatorial", "relative_energy_ev": 0.164}
{"conformer": "4", "shape": "C1-C2-C4-C5 -70°; C2-C4-C5-C6 131°; C4-C5-C7-C8 58°; C11-C12-C13-O14 -7°; C12-C13-N15-C16 180°; C5 on C7 axial; C13 on C12 axial", "relative_energy_ev": 0.186}
{"conformer": "5", "shape": "C1-C2-C4-C5 -180°; C2-C4-C5-C6 -178°; C4-C5-C7-C8 169°; C11-C12-C13-O14 -82°; C12-C13-N15-C16 -178°; C5 on C7 axial; C13 on C12 axial", "relative_energy_ev": 0.221}

CC(C)C[C@@H](C)[C@@H]1CSCOCC[C@@H]1O

{"conformer": "1", "shape": "C1-C2-C4-C5 180°; C2-C4-C5-C6 -180°; C4-C5-C7-C8 -59°; C13-C14-O15-H39 -68°", "relative_energy_ev": 0.000}
{"conformer": "2", "shape": "C1-C2-C4-C5 177°; C2-C4-C5-C6 102°; C4-C5-C7-C8 75°; C13-C14-O15-H39 -68°", "relative_energy_ev": 0.066}
{"conformer": "3", "shape": "C1-C2-C4-C5 178°; C2-C4-C5-C6 171°; C4-C5-C7-C8 84°; C13-C14-O15-H39 -68°", "relative_energy_ev": 0.086}
{"conformer": "4", "shape": "C1-C2-C4-C5 58°; C2-C4-C5-C6 55°; C4-C5-C7-C8 -80°; C13-C14-O15-H39 -78°", "relative_energy_ev": 0.103}
{"conformer": "5", "shape": "C1-C2-C4-C5 -52°; C2-C4-C5-C6 177°; C4-C5-C7-C8 -74°; C13-C14-O15-H39 -79°", "relative_energy_ev": 0.105}

CC(C)C[C@@H](C)[C@H]1CSCOCC[C@@H]1O

{"conformer": "1", "shape": "C1-C2-C4-C5 -180°; C2-C4-C5-C6 58°; C4-C5-C7-C8 -57°; C13-C14-O15-H39 -79°", "relative_energy_ev": 0.000}
{"conformer": "2", "shape": "C1-C2-C4-C5 -73°; C2-C4-C5-C6 146°; C4-C5-C7-C8 37°; C13-C14-O15-H39 -81°", "relative_energy_ev": 0.048}
{"conformer": "3", "shape": "C1-C2-C4-C5 -60°; C2-C4-C5-C6 177°; C4-C5-C7-C8 -45°; C13-C14-O15-H39 -78°", "relative_energy_ev": 0.054}
{"conformer": "4", "shape": "C1-C2-C4-C5 -178°; C2-C4-C5-C6 62°; C4-C5-C7-C8 161°; C13-C14-O15-H39 -85°", "relative_energy_ev": 0.062}
{"conformer": "5", "shape": "C1-C2-C4-C5 -57°; C2-C4-C5-C6 175°; C4-C5-C7-C8 170°; C13-C14-O15-H39 59°", "relative_energy_ev": 0.095}

CC(C)C[C@@H](C)[C@H]1CSCOCC[C@H]1O

{"conformer": "1", "shape": "C1-C2-C4-C5 -178°; C2-C4-C5-C6 179°; C4-C5-C7-C8 164°; C13-C14-O15-H39 68°", "relative_energy_ev": 0.000}
{"conformer": "2", "shape": "C1-C2-C4-C5 -82°; C2-C4-C5-C6 60°; C4-C5-C7-C8 156°; C13-C14-O15-H39 68°", "relative_energy_ev": 0.144}
{"conformer": "3", "shape": "C1-C2-C4-C5 -178°; C2-C4-C5-C6 179°; C4-C5-C7-C8 162°; C13-C14-O15-H39 -166°", "relative_energy_ev": 0.174}
{"conformer": "4", "shape": "C1-C2-C4-C5 58°; C2-C4-C5-C6 56°; C4-C5-C7-C8 158°; C13-C14-O15-H39 -60°", "relative_energy_ev": 0.180}
{"conformer": "5", "shape": "C1-C2-C4-C5 -54°; C2-C4-C5-C6 178°; C4-C5-C7-C8 162°; C13-C14-O15-H39 68°", "relative_energy_ev": 0.197}